Computed conformers (gas phase, atoms numbered as in the SMILES, hydrogens last, ±0.4 kJ/mol)

C1CC[C@]23CCC[C@H]2[C@@H]3C1:

{"conformer": "1", "shape": "differs in other angles", "energy_above_the_lowest_kj_per_mol": 0.00}
{"conformer": "2", "shape": "differs in other angles", "energy_above_the_lowest_kj_per_mol": 14.25}

C1CC[C@]23CCC[C@H]2C[C@H]3C1:

{"conformer": "1", "shape": "C5 on C4 axial; C8 on C4 equatorial; C9 on C10 equatorial", "energy_above_the_lowest_kj_per_mol": 0.00}
{"conformer": "2", "shape": "differs in other angles", "energy_above_the_lowest_kj_per_mol": 16.24}